A relaxed molecule, calculated positions (Å). Atoms in no particular order

atom x y z
H1 -1.745 -1.281 1.818
O2 3.033 -0.803 -1.544
H3 -2.628 0.223 2.109
C4 -2.053 -0.338 1.372
H5 -2.715 -0.561 0.532
C6 -0.847 0.469 0.896
H7 2.389 0.964 -1.715
H8 -1.930 1.637 -0.568
H9 -0.196 0.663 1.753
H10 -1.877 2.373 1.033
H11 2.378 -2.409 -0.593
H12 1.251 -1.800 -1.828
H13 -0.592 -0.551 -1.040
O14 2.498 0.260 -2.365
C15 1.917 -1.514 -1.013
H16 1.737 -0.500 0.939
C17 1.189 -0.733 0.030
H18 -0.446 2.408 -0.005
C19 -1.298 1.803 0.306
C20 -0.067 -0.310 -0.117

Bonds of each atom but hydrogen, with their lengths:
O2: O14 1.446, C15 1.426
C4: H1 1.088, H3 1.090, H5 1.093, C6 1.527
C6: C4 1.527, H9 1.094, C19 1.527, C20 1.497
O14: O2 1.446, H7 0.964
C15: O2 1.426, H11 1.091, H12 1.091, C17 1.493
C17: C15 1.493, H16 1.087, C20 1.333
C19: C6 1.527, H8 1.091, H10 1.090, H18 1.090
C20: C6 1.497, H13 1.089, C17 1.333

Double bond: C17=C20

SMILES: CC(C)/C=C/COO

Atoms in the order of the SMILES: C19, C6, C4, C20, C17, C15, O2, O14